Calculated geometry and vibrations (isolated molecules, Å, at the energy minimum)

C#C[C@@H](C(=O)O[C@]1(S(C)(=O)=O)CCCCS1)c1nnns1, C11H13N3O4S3:

34
C#C[C@@H](C(=O)O[C@]1(S(C)(=O)=O)CCCCS1)c1nnns1
C -0.762 -3.987 -0.540
C -1.118 -2.962 -1.062
C -1.512 -1.713 -1.713
C -0.547 -0.593 -1.301
O 0.203 -0.031 -2.040
O -0.703 -0.380 0.020
C 0.129 0.550 0.733
S -0.608 0.433 2.417
C -0.621 -1.298 2.760
O -1.961 0.894 2.324
O 0.302 1.073 3.323
C -0.033 1.976 0.220
C 0.907 2.995 0.863
C 2.372 2.625 0.677
C 2.724 1.328 1.383
S 1.818 -0.100 0.725
C -1.557 -1.827 -3.206
N -2.501 -1.250 -3.904
N -2.322 -1.455 -5.232
N -1.300 -2.153 -5.553
S -0.441 -2.629 -4.194
H -0.457 -4.896 -0.083
H -2.510 -1.421 -1.379
H -1.287 -1.798 2.065
H 0.394 -1.679 2.694
H -0.994 -1.368 3.780
H -1.075 2.259 0.378
H 0.156 1.940 -0.851
H 0.687 3.099 1.925
H 0.710 3.959 0.396
H 2.603 2.537 -0.387
H 3.002 3.417 1.086
H 3.768 1.059 1.225
H 2.533 1.397 2.451

Frequencies (harmonic, cm-1): 14, 18, 33, 45, 62, 89, 95, 108, 119, 130, 167, 177, 204, 213, 236, 264, 269, 282, 287, 307, 332, 348, 372, 393, 421, 426, 443, 476, 509, 546, 577, 599, 624, 649, 667, 676, 681, 685, 720, 730, 773, 781, 808, 858, 862, 911, 918, 934, 970, 978, 985, 995, 1020, 1040, 1056, 1088, 1094, 1126, 1167, 1183, 1203, 1217, 1247, 1277, 1288, 1291, 1296, 1304, 1338, 1345, 1370, 1380, 1387, 1408, 1452, 1468, 1474, 1480, 1483, 1494, 1505, 1825, 2184, 3036, 3058, 3063, 3067, 3068, 3073, 3085, 3107, 3130, 3132, 3172, 3193, 3457
Zero-point energy: 152.8 kcal/mol
Entropy at 298.15 K (vibrations below 60 cm^-1 counted as 60): 630.9 J/(mol K)
Rotational constants (GHz): 0.490, 0.146, 0.135

C#C[C@@H](C(=O)OCCCO)C(F)(F)Oc1nnno1, C9H9F2N3O5:

28
C#C[C@@H](C(=O)OCCCO)C(F)(F)Oc1nnno1
C 1.639 2.987 -1.313
C 1.426 1.806 -1.245
C 1.164 0.376 -1.146
C 0.940 -0.040 0.310
O 0.290 0.609 1.087
O 1.544 -1.193 0.558
C 1.399 -1.736 1.898
C 0.244 -2.709 1.971
C -1.125 -2.068 1.787
O -1.385 -1.071 2.753
C -0.059 -0.038 -1.975
F -0.263 -1.349 -1.835
F 0.150 0.216 -3.262
O -1.259 0.534 -1.541
C -1.485 1.827 -1.759
N -1.421 2.492 -2.867
N -1.811 3.752 -2.488
N -2.103 3.819 -1.272
O -1.898 2.525 -0.721
H 1.819 4.032 -1.383
H 1.996 -0.196 -1.554
H 2.345 -2.233 2.085
H 1.274 -0.911 2.596
H 0.384 -3.496 1.227
H 0.281 -3.173 2.958
H -1.891 -2.833 1.909
H -1.230 -1.669 0.774
H -0.966 -0.261 2.446

Frequencies (harmonic, cm-1): 12, 27, 41, 46, 69, 94, 112, 132, 138, 152, 171, 185, 245, 277, 302, 321, 350, 362, 389, 399, 408, 448, 476, 503, 566, 597, 653, 677, 680, 688, 706, 740, 746, 782, 802, 820, 857, 906, 924, 972, 991, 1005, 1052, 1056, 1076, 1112, 1119, 1133, 1147, 1205, 1216, 1245, 1253, 1279, 1329, 1336, 1361, 1397, 1403, 1406, 1425, 1426, 1433, 1470, 1508, 1520, 1613, 1796, 2194, 3029, 3044, 3090, 3097, 3099, 3104, 3158, 3455, 3793
Zero-point energy: 121.7 kcal/mol
Entropy at 298.15 K (vibrations below 60 cm^-1 counted as 60): 571.9 J/(mol K)
Rotational constants (GHz): 0.657, 0.265, 0.245